# Proton affinities, calculated (gas phase, 298.15 K, machine-learned potential, ±0.5 kcal/mol)

## CSc1ccc(O)cc1

| ion formed | atom | proton affinity (kcal/mol) |
| --- | --- | --- |
| C[SH+]c1ccc(O)cc1 | S | 204.1 |
| CSc1ccc([OH2+])cc1 | O | 180.3 |

## NC=C=CCCCO

| ion formed | atom | proton affinity (kcal/mol) |
| --- | --- | --- |
| [NH3+]C=C=CCCCO | N | 225.2 |

## C=CCC(=O)NC

| ion formed | atom | proton affinity (kcal/mol) |
| --- | --- | --- |
| C=CCC(=[OH+])NC | O | 217.2 |

## O=CCC(O)CS

| ion formed | atom | proton affinity (kcal/mol) |
| --- | --- | --- |
| O=CCC([OH2+])CS | O | 200.5 |
| OC(CS)CC=[OH+] | O | 200.4 |
| O=CCC(O)C[SH2+] | S | 192.5 |

## CCCC1CO1

| ion formed | atom | proton affinity (kcal/mol) |
| --- | --- | --- |
| CCCC1C[OH+]1 | O | 193.1 |

## CC(=O)CC(C)CF

| ion formed | atom | proton affinity (kcal/mol) |
| --- | --- | --- |
| CC(=[OH+])CC(C)CF | O | 204.7 |

## C#CCNCC(C)C

| ion formed | atom | proton affinity (kcal/mol) |
| --- | --- | --- |
| C#CC[NH2+]CC(C)C | N | 224.3 |

## CC#CC(O)C(O)C=O

| ion formed | atom | proton affinity (kcal/mol) |
| --- | --- | --- |
| CC#CC(O)C(O)C=[OH+] | O | 195.1 |
| CC#CC([OH2+])C(O)C=O | O | 194.0 |
| CC#CC(O)C([OH2+])C=O | O | 193.3 |